## Bonds broken and formed, computed (gas phase, 298.15 K, bond dissociation enthalpies in kcal/mol, ±0.6 kcal/mol)

CS(=O)(=O)c1c[nH]c(C(F)(F)F)n1 + S (hydrogen sulfide) → CS(=O)(=O)c1c[nH]c(S)n1 + FC(F)F (fluoroform): ΔH 3.4 kcal/mol
  broken: C-C in CS(=O)(=O)c1c[nH]c(C(F)(F)F)n1 111.3, S-H in S (hydrogen sulfide) 90.9
  formed: C-S in CS(=O)(=O)c1c[nH]c(S)n1 92.2, C-H in FC(F)F (fluoroform) 106.6